Distorted molecules: computed positions (Å) and forces (eV/Å, ±0.009); atoms in the order of the SMILES, hydrogens last

# c1ccc(COCc2ccco2)cc1

Energy above the relaxed shape: 0.48 eV

atom x y z Fx Fy Fz
C1 -2.44 2.57 0.97 1.84 -0.88 0.00
C2 -2.41 1.24 1.32 -1.77 -0.47 0.18
C3 -1.22 0.54 1.32 0.61 -1.92 0.34
C4 0.00 1.11 0.98 -0.78 1.11 0.20
C5 1.28 0.33 1.02 -0.02 1.16 -0.87
O6 2.00 0.49 -0.20 1.07 0.18 1.27
C7 1.39 0.00 -1.33 -1.19 0.43 -1.23
C8 0.99 -1.42 -1.30 3.53 0.15 0.43
C9 -0.15 -2.04 -1.24 -2.65 -3.26 0.15
C10 0.13 -3.49 -1.15 1.44 1.08 0.11
C11 1.51 -3.58 -1.13 -2.73 1.42 -0.27
O12 2.05 -2.35 -1.21 -0.06 1.32 -0.22
C13 -0.04 2.48 0.64 1.15 -1.60 0.25
C14 -1.22 3.17 0.65 -0.37 1.76 -0.62
H15 -3.32 3.12 0.93 -1.40 0.81 -0.01
H16 -3.36 0.71 1.56 1.02 0.49 -0.12
H17 -1.20 -0.54 1.59 -0.20 0.80 -0.18
H18 1.08 -0.69 1.22 -0.11 -0.97 0.20
H19 1.93 0.74 1.79 0.13 -0.08 -0.03
H20 0.46 0.59 -1.53 0.32 -0.35 -0.07
H21 2.06 0.17 -2.18 0.06 0.08 0.27
H22 -1.14 -1.63 -1.23 -0.14 0.35 -0.07
H23 -0.53 -4.31 -1.09 -0.49 -0.22 -0.01
H24 2.16 -4.38 -1.12 1.03 -1.23 0.12
H25 0.91 2.91 0.37 -0.13 0.44 -0.11
H26 -1.19 4.22 0.33 -0.15 -0.58 0.28

# CC#C/C(=C/c1ccco1)C1CC1

Energy above the relaxed shape: 10.10 eV

atom x y z Fx Fy Fz
C1 3.66 0.64 -2.74 -1.14 -3.16 6.46
C2 2.43 0.66 -1.60 -5.06 -4.36 1.09
C3 1.32 0.12 -0.97 13.28 4.38 -8.54
C4 0.35 -0.03 -0.16 -7.37 -0.51 4.18
C5 -0.57 1.01 -0.15 -1.84 0.90 1.77
C6 -1.86 1.08 0.73 2.60 8.13 -8.51
C7 -2.99 2.04 0.61 13.09 8.29 -9.39
C8 -3.69 1.80 1.56 -14.95 -2.51 10.02
C9 -3.61 0.48 1.92 4.18 1.46 -1.37
O10 -2.33 0.21 1.36 -2.86 -10.31 6.28
C11 0.08 -1.41 0.44 3.84 1.46 0.02
C12 0.46 -2.49 -0.52 -1.74 0.37 7.36
C13 1.43 -2.03 1.07 -0.44 2.98 -3.47
H14 3.39 0.86 -3.69 -0.93 0.55 -2.72
H15 4.13 1.38 -2.19 1.88 1.82 -0.19
H16 4.29 -0.33 -2.54 -1.46 1.63 -0.83
H17 -0.37 1.97 -0.72 -0.29 -1.54 0.87
H18 -2.66 3.21 0.36 -1.26 -3.24 -0.03
H19 -4.76 2.30 1.84 2.92 -0.63 -0.61
H20 -3.89 -0.36 2.44 -1.36 -1.26 1.65
H21 -0.74 -1.40 1.08 -1.41 -0.50 0.65
H22 0.26 -3.39 -0.04 -0.43 -2.36 -1.01
H23 1.07 -2.09 -1.17 3.19 0.59 -4.23
H24 1.33 -2.53 2.03 0.16 -0.31 -0.71
H25 2.41 -1.41 0.71 -2.60 -1.84 1.26

# C#Cc1ccnc(N)n1

Energy above the relaxed shape: 0.26 eV

atom x y z Fx Fy Fz
C1 -0.76 1.80 -2.86 0.25 -0.39 0.64
C2 -0.53 1.18 -1.83 -0.54 0.97 -1.37
C3 -0.37 0.50 -0.60 1.38 -0.52 -0.13
C4 -1.36 0.49 0.35 -0.29 -0.81 1.27
C5 -1.06 -0.27 1.52 -2.02 1.22 -0.15
N6 0.09 -0.87 1.71 0.53 -0.81 0.29
C7 1.00 -0.81 0.72 -2.32 2.32 -0.99
N8 2.17 -1.37 0.97 2.20 -0.21 -2.15
N9 0.83 -0.12 -0.45 -0.02 -0.86 1.12
H10 -0.92 2.33 -3.77 0.03 -0.17 0.26
H11 -2.31 0.98 0.18 0.30 -0.17 0.18
H12 -1.84 -0.34 2.33 1.09 0.01 -0.93
H13 2.78 -1.47 0.13 -0.67 0.00 1.38
H14 2.22 -2.04 1.69 0.08 -0.57 0.58

# C=C[C@@H](S/C=C/C(=O)OC)C(C)=O

Energy above the relaxed shape: 0.33 eV

atom x y z Fx Fy Fz
C1 3.34 -1.56 -1.34 1.15 -0.21 -1.09
C2 2.26 -1.23 -0.67 -1.20 0.27 1.61
C3 2.26 -0.12 0.37 -0.84 -0.47 -0.72
S4 1.21 1.28 -0.20 0.17 0.18 0.10
C5 -0.36 0.55 -0.26 -0.45 0.75 -0.64
C6 -1.42 1.16 -0.84 0.44 -1.68 0.90
C7 -2.73 0.49 -0.85 0.99 1.38 0.00
O8 -2.91 -0.61 -0.41 -0.86 -0.92 0.07
O9 -3.66 1.32 -1.38 -0.09 -1.15 -0.02
C10 -4.95 0.69 -1.44 0.05 -0.56 1.05
C11 1.74 -0.51 1.75 -1.37 -2.58 -0.92
C12 2.27 0.24 2.91 1.59 1.24 -0.22
O13 0.93 -1.47 1.82 1.60 2.15 0.24
H14 3.33 -2.38 -2.06 -0.02 0.21 0.22
H15 4.27 -1.00 -1.28 -0.39 -0.24 0.15
H16 1.33 -1.81 -0.74 0.56 0.37 -0.05
H17 3.23 0.34 0.44 0.57 0.22 0.09
H18 -0.45 -0.42 0.18 -0.18 -0.61 0.29
H19 -1.35 2.09 -1.28 0.18 1.72 -0.77
H20 -5.59 1.41 -1.89 -0.48 0.46 -0.48
H21 -4.94 -0.26 -2.00 0.17 0.48 0.12
H22 -5.29 0.49 -0.41 0.11 0.01 -0.55
H23 1.70 0.06 3.79 -0.59 -0.23 0.77
H24 2.27 1.34 2.67 0.00 -1.01 0.20
H25 3.34 -0.05 3.11 -1.11 0.21 -0.36